# Acidities, calculated (isolated molecules, 298.15 K, ±0.02 eV)

## CC(=C=O)CC#N

{"ion_formed": "CC(=C=O)[CH-]C#N", "atom": "C", "deprotonation_enthalpy_ev": 15.614}

## CC(=C=O)CC(=O)O

{"ion_formed": "CC(=C=O)CC(=O)[O-]", "atom": "O", "deprotonation_enthalpy_ev": 14.705}
{"ion_formed": "CC(=C=O)[CH-]C(=O)O", "atom": "C", "deprotonation_enthalpy_ev": 15.515}